Geometry (calculated, gas phase, Å, at the energy minimum)

31
C12H14N4O
C -0.9136 -0.4959 0.6064
O 4.0080 2.6704 -1.9587
C 0.2812 0.0668 0.1692
N 5.0266 3.2439 -2.7645
H -0.8967 2.4220 -1.9848
C -1.7057 -2.8206 1.0473
C -1.7037 -1.1230 2.8842
C -2.1068 0.0199 0.0836
H -1.7564 -1.9201 3.6271
C 3.0002 2.5101 -2.7996
H -2.7212 -0.8138 2.6481
C 1.7248 1.9419 -2.3764
N 4.5664 3.3642 -3.9196
C 0.2924 1.0840 -0.7876
H -3.0380 1.4494 -1.2098
H -1.1858 -0.2727 3.3285
H -3.0557 -0.3799 0.4135
C -0.9019 1.5953 -1.2879
C -0.9617 -1.6177 1.6375
C -2.1019 1.0554 -0.8402
N 1.5569 1.5835 -1.1673
H 0.9792 1.8505 -3.1654
H 1.2351 -0.2683 0.5470
N 3.2699 2.9104 -4.0068
H -1.1999 -3.1880 0.1543
H 0.9971 -1.2675 2.5251
H -1.7425 -3.6293 1.7782
H 1.0053 -2.4474 1.2060
C 0.4334 -2.0739 2.0559
H 0.3445 -2.8829 2.7809
H -2.7297 -2.5668 0.7760
SMILES: CC(C)(C)c1cccc(/N=C/c2nnno2)c1